Bonds broken and formed, computed (gas phase, 298.15 K, bond dissociation enthalpies in kJ/mol, from a machine-learned potential, ±2 kJ/mol)

C=CC1=CC1C=O + hydrogen bromide, Br -> C=CBr + O=CC1C=C1
Broken: C-C in C=CC1=CC1C=O 491, Br-H in hydrogen bromide, Br 365
Formed: C-Br in C=CBr 334, C-H in O=CC1C=C1 461
ΔH = 856 - 795 = 61 kJ/mol

COCC(C)CS + hydrogen sulfide, S -> CC(CS)CS + methanol, CO
Broken: C-O in COCC(C)CS 363, S-H in hydrogen sulfide, S 380
Formed: C-S in CC(CS)CS 317, O-H in methanol, CO 438
ΔH = 743 - 755 = -12 kJ/mol

C=CC1=CCCC1C(=O)OC + hydrogen peroxide, OO -> C=CC1=CCCC1C(=O)O + methyl hydroperoxide, COO
Broken: C-O in C=CC1=CCCC1C(=O)OC 417, O-O in hydrogen peroxide, OO 210
Formed: C-O in C=CC1=CCCC1C(=O)O 454, O-O in methyl hydroperoxide, COO 184
ΔH = 627 - 638 = -11 kJ/mol

CC(C)C=CC#N + bromine, BrBr -> CC(Br)C=CC#N + bromomethane, CBr
Broken: C-C in CC(C)C=CC#N 299, Br-Br in bromine, BrBr 192
Formed: C-Br in CC(Br)C=CC#N 218, C-Br in bromomethane, CBr 294
ΔH = 491 - 512 = -21 kJ/mol